# Bond dissociation enthalpies (calculated, gas phase, 298.15 K, from a machine-learned potential, ±0.03 eV)

## COC(=O)N1CCN(C#N)CC1

bond: radicals formed, bond dissociation enthalpy (eV)
- C-O: [CH3] (methyl radical) + N#CN1CCN(C([O])=O)CC1, 3.753
- C-O: C[O] (methoxy radical) + N#CN1CCN([C]=O)CC1, 4.286
- C-N: CO[C]=O + N#CN1CC[N]CC1, 4.200
- C-N: COC(=O)N1CC[N]CC1 + [C]#N, 4.765
- C-H: [CH2]OC(=O)N1CCN(C#N)CC1 + [H] (hydrogen atom), 4.319
- C-H: COC(=O)N1[CH]CN(C#N)CC1 + [H] (hydrogen atom), 4.105
- C-H: COC(=O)N1C[CH]N(C#N)CC1 + [H] (hydrogen atom), 4.159

## O=S(=O)(Nc1ccccc1)C1CCC2CCCCC2C1

- N-S: O=[S](=O)C1CCC2CCCCC2C1 + [NH]c1ccccc1, 2.796
- C-N: [NH]S(=O)(=O)C1CCC2CCCCC2C1 + [c]1ccccc1 (phenyl radical), 4.594
- C-S: O=[S](=O)Nc1ccccc1 + [CH]1CCC2CCCCC2C1, 3.297
- N-H: O=S(=O)([N]c1ccccc1)C1CCC2CCCCC2C1 + [H] (hydrogen atom), 3.976
- C-H: O=S(=O)(Nc1[c]cccc1)C1CCC2CCCCC2C1 + [H] (hydrogen atom), 4.988
- C-H: O=S(=O)(Nc1c[c]ccc1)C1CCC2CCCCC2C1 + [H] (hydrogen atom), 4.889
- C-H: O=S(=O)(Nc1cc[c]cc1)C1CCC2CCCCC2C1 + [H] (hydrogen atom), 4.996
- C-H: O=S(=O)(Nc1ccccc1)[C]1CCC2CCCCC2C1 + [H] (hydrogen atom), 4.186
- C-H: O=S(=O)(Nc1ccccc1)C1[CH]CC2CCCCC2C1 + [H] (hydrogen atom), 4.302
- C-H: O=S(=O)(Nc1ccccc1)C1C[CH]C2CCCCC2C1 + [H] (hydrogen atom), 4.371
- C-H: O=S(=O)(Nc1ccccc1)C1CC[C]2CCCCC2C1 + [H] (hydrogen atom), 4.318
- C-H: O=S(=O)(Nc1ccccc1)C1CCC2[CH]CCCC2C1 + [H] (hydrogen atom), 4.330
- C-H: O=S(=O)(Nc1ccccc1)C1CCC2C[CH]CCC2C1 + [H] (hydrogen atom), 4.367
- C-H: O=S(=O)(Nc1ccccc1)C1CCC2CC[CH]CC2C1 + [H] (hydrogen atom), 4.371
- C-H: O=S(=O)(Nc1ccccc1)C1CCC2CCC[CH]C2C1 + [H] (hydrogen atom), 4.384
- C-H: O=S(=O)(Nc1ccccc1)C1CCC2CCCC[C]2C1 + [H] (hydrogen atom), 4.295
- C-H: O=S(=O)(Nc1ccccc1)C1[CH]C2CCCCC2CC1 + [H] (hydrogen atom), 4.276

## CCc1cc(NC(C)=O)ccc1C#N

- C-C: [CH3] (methyl radical) + [CH2]c1cc(NC(C)=O)ccc1C#N, 3.389
- C-C: [CH2]C (ethyl radical) + CC(=O)Nc1c[c]c(C#N)cc1, 4.571
- C-N: CCc1c[c]ccc1C#N + CC([NH])=O, 4.794
- C-N: CCc1cc([NH])ccc1C#N + C[C]=O (acetyl radical), 3.630
- C-C: CCc1cc(N[C]=O)ccc1C#N + [CH3] (methyl radical), 3.840
- C-C: CCc1[c]ccc(NC(C)=O)c1 + [C]#N, 5.905
- C-H: [CH2]Cc1cc(NC(C)=O)ccc1C#N + [H] (hydrogen atom), 4.434
- C-H: C[CH]c1cc(NC(C)=O)ccc1C#N + [H] (hydrogen atom), 3.784
- C-H: CCc1[c]c(NC(C)=O)ccc1C#N + [H] (hydrogen atom), 4.921
- N-H: CCc1cc([N]C(C)=O)ccc1C#N + [H] (hydrogen atom), 4.228
- C-H: [CH2]C(=O)Nc1ccc(C#N)c(CC)c1 + [H] (hydrogen atom), 4.247
- C-H: CCc1cc(NC(C)=O)[c]cc1C#N + [H] (hydrogen atom), 4.936
- C-H: CCc1cc(NC(C)=O)c[c]c1C#N + [H] (hydrogen atom), 4.956

## CC(=O)Oc1ccc2cccc(C)c2c1

- C-C: [CH3] (methyl radical) + Cc1cccc2ccc(O[C]=O)cc12, 4.069
- C-O: C[C]=O (acetyl radical) + Cc1cccc2ccc([O])cc12, 3.178
- C-O: CC([O])=O + Cc1cccc2cc[c]cc12, 4.344
- C-C: CC(=O)Oc1ccc2ccc[c]c2c1 + [CH3] (methyl radical), 4.505
- C-H: [CH2]C(=O)Oc1ccc2cccc(C)c2c1 + [H] (hydrogen atom), 4.270
- C-H: CC(=O)Oc1[c]cc2cccc(C)c2c1 + [H] (hydrogen atom), 4.951
- C-H: CC(=O)Oc1c[c]c2cccc(C)c2c1 + [H] (hydrogen atom), 4.911
- C-H: CC(=O)Oc1ccc2[c]ccc(C)c2c1 + [H] (hydrogen atom), 4.915
- C-H: CC(=O)Oc1ccc2c[c]cc(C)c2c1 + [H] (hydrogen atom), 4.891
- C-H: CC(=O)Oc1ccc2cc[c]c(C)c2c1 + [H] (hydrogen atom), 4.887
- C-H: [CH2]c1cccc2ccc(OC(C)=O)cc12 + [H] (hydrogen atom), 3.858
- C-H: CC(=O)Oc1[c]c2c(C)cccc2cc1 + [H] (hydrogen atom), 4.890